# Calculated deprotonation enthalpies (isolated molecules, 298.15 K, ±0.4 kcal/mol)

## NCCC(=O)F

| ion formed | atom | deprotonation enthalpy (kcal/mol) |
| --- | --- | --- |
| NC[CH-]C(=O)F | C | 357.1 |
| [NH-]CCC(=O)F | N | 386.6 |

## O=C(F)CBr

| ion formed | atom | deprotonation enthalpy (kcal/mol) |
| --- | --- | --- |
| O=C(F)[CH-]Br | C | 349.2 |

## O=C(F)CC1CO1

| ion formed | atom | deprotonation enthalpy (kcal/mol) |
| --- | --- | --- |
| O=C(F)[CH-]C1CO1 | C | 349.4 |

## O=C(F)CCF

| ion formed | atom | deprotonation enthalpy (kcal/mol) |
| --- | --- | --- |
| O=C(F)[CH-]CF | C | 348.6 |